# Enthalpies of homolysis of CC(=O)NCC(=O)OO[N+](=O)[O-], computed (gas phase, 298.15 K, some bonds left out, machine-learned potential, ±0.5 kcal/mol)

{"bond": "N-H", "radicals_formed": "CC(=O)[N]CC(=O)OO[N+](=O)[O-] + hydrogen atom ([H])", "enthalpy_of_homolysis_kcal_per_mol": 108.8}
{"bond": "C-H", "radicals_formed": "[CH2]C(=O)NCC(=O)OO[N+](=O)[O-] + hydrogen atom ([H])", "enthalpy_of_homolysis_kcal_per_mol": 98.6}
{"bond": "C-N", "radicals_formed": "acetyl radical (C[C]=O) + [NH]CC(=O)OO[N+](=O)[O-]", "enthalpy_of_homolysis_kcal_per_mol": 96.3}
{"bond": "C-N", "radicals_formed": "CC([NH])=O + [CH2]C(=O)OO[N+](=O)[O-]", "enthalpy_of_homolysis_kcal_per_mol": 90.5}
{"bond": "C-C", "radicals_formed": "methyl radical ([CH3]) + O=[C]NCC(=O)OO[N+](=O)[O-]", "enthalpy_of_homolysis_kcal_per_mol": 89.8}
{"bond": "C-H", "radicals_formed": "CC(=O)N[CH]C(=O)OO[N+](=O)[O-] + hydrogen atom ([H])", "enthalpy_of_homolysis_kcal_per_mol": 83.0}
{"bond": "O-O", "radicals_formed": "CC(=O)NCC([O])=O + [O][N+](=O)[O-]", "enthalpy_of_homolysis_kcal_per_mol": 30.4}
{"bond": "N-O", "radicals_formed": "CC(=O)NCC(=O)O[O] + O=[N+][O-]", "enthalpy_of_homolysis_kcal_per_mol": 28.6}